Bond strengths (calculated, isolated molecules, 298.15 K, ±3 kJ/mol)

CS(=O)(=O)c1cccc(C(=O)NC[N+](=O)[O-])c1

{"bond": "C-N", "radicals_formed": "[CH2]NC(=O)c1cccc(S(C)(=O)=O)c1 + O=[N+][O-]", "bond_dissociation_enthalpy_kj_per_mol": 228}
{"bond": "C-S", "radicals_formed": "[CH3] + O=C(NC[N+](=O)[O-])c1cccc([S](=O)=O)c1", "bond_dissociation_enthalpy_kj_per_mol": 302}
{"bond": "C-S", "radicals_formed": "C[S](=O)=O + O=C(NC[N+](=O)[O-])c1c[c]ccc1", "bond_dissociation_enthalpy_kj_per_mol": 346}
{"bond": "C-H", "radicals_formed": "CS(=O)(=O)c1cccc(C(=O)N[CH][N+](=O)[O-])c1 + [H]", "bond_dissociation_enthalpy_kj_per_mol": 372}
{"bond": "C-N", "radicals_formed": "CS(=O)(=O)c1cccc(C([NH])=O)c1 + [CH2][N+](=O)[O-]", "bond_dissociation_enthalpy_kj_per_mol": 401}
{"bond": "C-N", "radicals_formed": "CS(=O)(=O)c1cccc([C]=O)c1 + [NH]C[N+](=O)[O-]", "bond_dissociation_enthalpy_kj_per_mol": 404}
{"bond": "C-C", "radicals_formed": "CS(=O)(=O)c1c[c]ccc1 + O=[C]NC[N+](=O)[O-]", "bond_dissociation_enthalpy_kj_per_mol": 434}
{"bond": "C-H", "radicals_formed": "[CH2]S(=O)(=O)c1cccc(C(=O)NC[N+](=O)[O-])c1 + [H]", "bond_dissociation_enthalpy_kj_per_mol": 437}
{"bond": "N-H", "radicals_formed": "CS(=O)(=O)c1cccc(C(=O)[N]C[N+](=O)[O-])c1 + [H]", "bond_dissociation_enthalpy_kj_per_mol": 461}
{"bond": "C-H", "radicals_formed": "CS(=O)(=O)c1cc[c]c(C(=O)NC[N+](=O)[O-])c1 + [H]", "bond_dissociation_enthalpy_kj_per_mol": 470}
{"bond": "C-H", "radicals_formed": "CS(=O)(=O)c1[c]c(C(=O)NC[N+](=O)[O-])ccc1 + [H]", "bond_dissociation_enthalpy_kj_per_mol": 472}
{"bond": "C-H", "radicals_formed": "CS(=O)(=O)c1c[c]cc(C(=O)NC[N+](=O)[O-])c1 + [H]", "bond_dissociation_enthalpy_kj_per_mol": 476}
{"bond": "C-H", "radicals_formed": "CS(=O)(=O)c1[c]ccc(C(=O)NC[N+](=O)[O-])c1 + [H]", "bond_dissociation_enthalpy_kj_per_mol": 480}

CSCNC(=O)c1cccc(-c2ccccc2)c1

{"bond": "C-S", "radicals_formed": "C[S] + [CH2]NC(=O)c1cccc(-c2ccccc2)c1", "bond_dissociation_enthalpy_kj_per_mol": 282}
{"bond": "C-S", "radicals_formed": "[CH3] + O=C(NC[S])c1cccc(-c2ccccc2)c1", "bond_dissociation_enthalpy_kj_per_mol": 315}
{"bond": "C-N", "radicals_formed": "[CH2]SC + [NH]C(=O)c1cccc(-c2ccccc2)c1", "bond_dissociation_enthalpy_kj_per_mol": 368}
{"bond": "C-H", "radicals_formed": "CS[CH]NC(=O)c1cccc(-c2ccccc2)c1 + [H]", "bond_dissociation_enthalpy_kj_per_mol": 381}
{"bond": "C-H", "radicals_formed": "[CH2]SCNC(=O)c1cccc(-c2ccccc2)c1 + [H]", "bond_dissociation_enthalpy_kj_per_mol": 396}
{"bond": "C-N", "radicals_formed": "CSC[NH] + O=[C]c1cccc(-c2ccccc2)c1", "bond_dissociation_enthalpy_kj_per_mol": 405}
{"bond": "C-C", "radicals_formed": "CSCN[C]=O + [c]1cccc(-c2ccccc2)c1", "bond_dissociation_enthalpy_kj_per_mol": 425}
{"bond": "N-H", "radicals_formed": "CSC[N]C(=O)c1cccc(-c2ccccc2)c1 + [H]", "bond_dissociation_enthalpy_kj_per_mol": 442}
{"bond": "C-H", "radicals_formed": "CSCNC(=O)c1[c]c(-c2ccccc2)ccc1 + [H]", "bond_dissociation_enthalpy_kj_per_mol": 463}
{"bond": "C-H", "radicals_formed": "CSCNC(=O)c1[c]ccc(-c2ccccc2)c1 + [H]", "bond_dissociation_enthalpy_kj_per_mol": 465}
{"bond": "C-H", "radicals_formed": "CSCNC(=O)c1cccc(-c2[c]cccc2)c1 + [H]", "bond_dissociation_enthalpy_kj_per_mol": 470}
{"bond": "C-H", "radicals_formed": "CSCNC(=O)c1cccc(-c2c[c]ccc2)c1 + [H]", "bond_dissociation_enthalpy_kj_per_mol": 471}
{"bond": "C-H", "radicals_formed": "CSCNC(=O)c1cc[c]c(-c2ccccc2)c1 + [H]", "bond_dissociation_enthalpy_kj_per_mol": 472}
{"bond": "C-H", "radicals_formed": "CSCNC(=O)c1c[c]cc(-c2ccccc2)c1 + [H]", "bond_dissociation_enthalpy_kj_per_mol": 472}
{"bond": "C-H", "radicals_formed": "CSCNC(=O)c1cccc(-c2cc[c]cc2)c1 + [H]", "bond_dissociation_enthalpy_kj_per_mol": 473}
{"bond": "C-C", "radicals_formed": "CSCNC(=O)c1c[c]ccc1 + [c]1ccccc1", "bond_dissociation_enthalpy_kj_per_mol": 495}

CSCNC(=O)c1cccc(C(=O)O)c1

{"bond": "C-S", "radicals_formed": "C[S] + [CH2]NC(=O)c1cccc(C(=O)O)c1", "bond_dissociation_enthalpy_kj_per_mol": 281}
{"bond": "C-S", "radicals_formed": "[CH3] + O=C(O)c1cccc(C(=O)NC[S])c1", "bond_dissociation_enthalpy_kj_per_mol": 316}
{"bond": "C-N", "radicals_formed": "[CH2]SC + [NH]C(=O)c1cccc(C(=O)O)c1", "bond_dissociation_enthalpy_kj_per_mol": 370}
{"bond": "C-H", "radicals_formed": "CS[CH]NC(=O)c1cccc(C(=O)O)c1 + [H]", "bond_dissociation_enthalpy_kj_per_mol": 381}
{"bond": "C-H", "radicals_formed": "[CH2]SCNC(=O)c1cccc(C(=O)O)c1 + [H]", "bond_dissociation_enthalpy_kj_per_mol": 395}
{"bond": "C-N", "radicals_formed": "CSC[NH] + O=[C]c1cccc(C(=O)O)c1", "bond_dissociation_enthalpy_kj_per_mol": 407}
{"bond": "C-C", "radicals_formed": "CSCN[C]=O + O=C(O)c1c[c]ccc1", "bond_dissociation_enthalpy_kj_per_mol": 426}
{"bond": "N-H", "radicals_formed": "CSC[N]C(=O)c1cccc(C(=O)O)c1 + [H]", "bond_dissociation_enthalpy_kj_per_mol": 444}
{"bond": "C-C", "radicals_formed": "CSCNC(=O)c1c[c]ccc1 + O=[C]O", "bond_dissociation_enthalpy_kj_per_mol": 448}
{"bond": "C-O", "radicals_formed": "CSCNC(=O)c1cccc([C]=O)c1 + [OH]", "bond_dissociation_enthalpy_kj_per_mol": 460}
{"bond": "O-H", "radicals_formed": "CSCNC(=O)c1cccc(C([O])=O)c1 + [H]", "bond_dissociation_enthalpy_kj_per_mol": 461}
{"bond": "C-H", "radicals_formed": "CSCNC(=O)c1[c]ccc(C(=O)O)c1 + [H]", "bond_dissociation_enthalpy_kj_per_mol": 467}
{"bond": "C-H", "radicals_formed": "CSCNC(=O)c1[c]c(C(=O)O)ccc1 + [H]", "bond_dissociation_enthalpy_kj_per_mol": 469}
{"bond": "C-H", "radicals_formed": "CSCNC(=O)c1c[c]cc(C(=O)O)c1 + [H]", "bond_dissociation_enthalpy_kj_per_mol": 474}
{"bond": "C-H", "radicals_formed": "CSCNC(=O)c1cc[c]c(C(=O)O)c1 + [H]", "bond_dissociation_enthalpy_kj_per_mol": 477}

CSCNC(=O)c1cccc(C(C)=O)c1

{"bond": "C-S", "radicals_formed": "C[S] + [CH2]NC(=O)c1cccc(C(C)=O)c1", "bond_dissociation_enthalpy_kj_per_mol": 280}
{"bond": "C-S", "radicals_formed": "[CH3] + CC(=O)c1cccc(C(=O)NC[S])c1", "bond_dissociation_enthalpy_kj_per_mol": 315}
{"bond": "C-C", "radicals_formed": "CSCNC(=O)c1cccc([C]=O)c1 + [CH3]", "bond_dissociation_enthalpy_kj_per_mol": 358}
{"bond": "C-N", "radicals_formed": "[CH2]SC + CC(=O)c1cccc(C([NH])=O)c1", "bond_dissociation_enthalpy_kj_per_mol": 369}
{"bond": "C-H", "radicals_formed": "CS[CH]NC(=O)c1cccc(C(C)=O)c1 + [H]", "bond_dissociation_enthalpy_kj_per_mol": 382}
{"bond": "C-H", "radicals_formed": "[CH2]SCNC(=O)c1cccc(C(C)=O)c1 + [H]", "bond_dissociation_enthalpy_kj_per_mol": 395}
{"bond": "C-H", "radicals_formed": "[CH2]C(=O)c1cccc(C(=O)NCSC)c1 + [H]", "bond_dissociation_enthalpy_kj_per_mol": 405}
{"bond": "C-N", "radicals_formed": "CSC[NH] + CC(=O)c1cccc([C]=O)c1", "bond_dissociation_enthalpy_kj_per_mol": 406}
{"bond": "C-C", "radicals_formed": "CSCNC(=O)c1c[c]ccc1 + C[C]=O", "bond_dissociation_enthalpy_kj_per_mol": 411}
{"bond": "C-C", "radicals_formed": "CSCN[C]=O + CC(=O)c1c[c]ccc1", "bond_dissociation_enthalpy_kj_per_mol": 425}
{"bond": "N-H", "radicals_formed": "CSC[N]C(=O)c1cccc(C(C)=O)c1 + [H]", "bond_dissociation_enthalpy_kj_per_mol": 446}
{"bond": "C-H", "radicals_formed": "CSCNC(=O)c1[c]c(C(C)=O)ccc1 + [H]", "bond_dissociation_enthalpy_kj_per_mol": 462}
{"bond": "C-H", "radicals_formed": "CSCNC(=O)c1[c]ccc(C(C)=O)c1 + [H]", "bond_dissociation_enthalpy_kj_per_mol": 465}
{"bond": "C-H", "radicals_formed": "CSCNC(=O)c1cc[c]c(C(C)=O)c1 + [H]", "bond_dissociation_enthalpy_kj_per_mol": 469}
{"bond": "C-H", "radicals_formed": "CSCNC(=O)c1c[c]cc(C(C)=O)c1 + [H]", "bond_dissociation_enthalpy_kj_per_mol": 473}

CSCNC(=O)c1cccc(C(C)C)c1

{"bond": "C-S", "radicals_formed": "C[S] + [CH2]NC(=O)c1cccc(C(C)C)c1", "bond_dissociation_enthalpy_kj_per_mol": 281}
{"bond": "C-S", "radicals_formed": "[CH3] + CC(C)c1cccc(C(=O)NC[S])c1", "bond_dissociation_enthalpy_kj_per_mol": 314}
{"bond": "C-C", "radicals_formed": "C[CH]c1cccc(C(=O)NCSC)c1 + [CH3]", "bond_dissociation_enthalpy_kj_per_mol": 321}
{"bond": "C-H", "radicals_formed": "CSCNC(=O)c1cccc([C](C)C)c1 + [H]", "bond_dissociation_enthalpy_kj_per_mol": 363}
{"bond": "C-N", "radicals_formed": "[CH2]SC + CC(C)c1cccc(C([NH])=O)c1", "bond_dissociation_enthalpy_kj_per_mol": 367}
{"bond": "C-H", "radicals_formed": "CS[CH]NC(=O)c1cccc(C(C)C)c1 + [H]", "bond_dissociation_enthalpy_kj_per_mol": 382}
{"bond": "C-H", "radicals_formed": "[CH2]SCNC(=O)c1cccc(C(C)C)c1 + [H]", "bond_dissociation_enthalpy_kj_per_mol": 395}
{"bond": "C-N", "radicals_formed": "CSC[NH] + CC(C)c1cccc([C]=O)c1", "bond_dissociation_enthalpy_kj_per_mol": 403}
{"bond": "C-C", "radicals_formed": "CSCNC(=O)c1c[c]ccc1 + C[CH]C", "bond_dissociation_enthalpy_kj_per_mol": 423}
{"bond": "C-C", "radicals_formed": "CSCN[C]=O + CC(C)c1c[c]ccc1", "bond_dissociation_enthalpy_kj_per_mol": 425}
{"bond": "C-H", "radicals_formed": "[CH2]C(C)c1cccc(C(=O)NCSC)c1 + [H]", "bond_dissociation_enthalpy_kj_per_mol": 425}
{"bond": "N-H", "radicals_formed": "CSC[N]C(=O)c1cccc(C(C)C)c1 + [H]", "bond_dissociation_enthalpy_kj_per_mol": 442}
{"bond": "C-H", "radicals_formed": "CSCNC(=O)c1[c]c(C(C)C)ccc1 + [H]", "bond_dissociation_enthalpy_kj_per_mol": 460}
{"bond": "C-H", "radicals_formed": "CSCNC(=O)c1[c]ccc(C(C)C)c1 + [H]", "bond_dissociation_enthalpy_kj_per_mol": 464}
{"bond": "C-H", "radicals_formed": "CSCNC(=O)c1cc[c]c(C(C)C)c1 + [H]", "bond_dissociation_enthalpy_kj_per_mol": 469}
{"bond": "C-H", "radicals_formed": "CSCNC(=O)c1c[c]cc(C(C)C)c1 + [H]", "bond_dissociation_enthalpy_kj_per_mol": 471}

CSCNC(=O)c1cccc(C(N)=O)c1

{"bond": "C-S", "radicals_formed": "C[S] + [CH2]NC(=O)c1cccc(C(N)=O)c1", "bond_dissociation_enthalpy_kj_per_mol": 280}
{"bond": "C-S", "radicals_formed": "[CH3] + NC(=O)c1cccc(C(=O)NC[S])c1", "bond_dissociation_enthalpy_kj_per_mol": 314}
{"bond": "C-N", "radicals_formed": "[CH2]SC + [NH]C(=O)c1cccc(C(N)=O)c1", "bond_dissociation_enthalpy_kj_per_mol": 369}
{"bond": "C-H", "radicals_formed": "CS[CH]NC(=O)c1cccc(C(N)=O)c1 + [H]", "bond_dissociation_enthalpy_kj_per_mol": 381}
{"bond": "C-H", "radicals_formed": "[CH2]SCNC(=O)c1cccc(C(N)=O)c1 + [H]", "bond_dissociation_enthalpy_kj_per_mol": 396}
{"bond": "C-N", "radicals_formed": "CSC[NH] + NC(=O)c1cccc([C]=O)c1", "bond_dissociation_enthalpy_kj_per_mol": 406}
{"bond": "C-N", "radicals_formed": "CSCNC(=O)c1cccc([C]=O)c1 + [NH2]", "bond_dissociation_enthalpy_kj_per_mol": 413}
{"bond": "C-C", "radicals_formed": "CSCNC(=O)c1c[c]ccc1 + N[C]=O", "bond_dissociation_enthalpy_kj_per_mol": 422}
{"bond": "C-C", "radicals_formed": "CSCN[C]=O + NC(=O)c1c[c]ccc1", "bond_dissociation_enthalpy_kj_per_mol": 426}
{"bond": "N-H", "radicals_formed": "CSC[N]C(=O)c1cccc(C(N)=O)c1 + [H]", "bond_dissociation_enthalpy_kj_per_mol": 442}
{"bond": "C-H", "radicals_formed": "CSCNC(=O)c1[c]c(C(N)=O)ccc1 + [H]", "bond_dissociation_enthalpy_kj_per_mol": 460}
{"bond": "N-H", "radicals_formed": "CSCNC(=O)c1cccc(C([NH])=O)c1 + [H]", "bond_dissociation_enthalpy_kj_per_mol": 463}
{"bond": "C-H", "radicals_formed": "CSCNC(=O)c1[c]ccc(C(N)=O)c1 + [H]", "bond_dissociation_enthalpy_kj_per_mol": 464}
{"bond": "C-H", "radicals_formed": "CSCNC(=O)c1cc[c]c(C(N)=O)c1 + [H]", "bond_dissociation_enthalpy_kj_per_mol": 464}
{"bond": "C-H", "radicals_formed": "CSCNC(=O)c1c[c]cc(C(N)=O)c1 + [H]", "bond_dissociation_enthalpy_kj_per_mol": 473}

CSCNC(=O)c1cccc(C2CC2)c1

{"bond": "C-S", "radicals_formed": "C[S] + [CH2]NC(=O)c1cccc(C2CC2)c1", "bond_dissociation_enthalpy_kj_per_mol": 281}
{"bond": "C-S", "radicals_formed": "[CH3] + O=C(NC[S])c1cccc(C2CC2)c1", "bond_dissociation_enthalpy_kj_per_mol": 315}
{"bond": "C-N", "radicals_formed": "[CH2]SC + [NH]C(=O)c1cccc(C2CC2)c1", "bond_dissociation_enthalpy_kj_per_mol": 369}
{"bond": "C-H", "radicals_formed": "CS[CH]NC(=O)c1cccc(C2CC2)c1 + [H]", "bond_dissociation_enthalpy_kj_per_mol": 382}
{"bond": "C-H", "radicals_formed": "[CH2]SCNC(=O)c1cccc(C2CC2)c1 + [H]", "bond_dissociation_enthalpy_kj_per_mol": 395}
{"bond": "C-N", "radicals_formed": "CSC[NH] + O=[C]c1cccc(C2CC2)c1", "bond_dissociation_enthalpy_kj_per_mol": 404}
{"bond": "C-H", "radicals_formed": "CSCNC(=O)c1cccc([C]2CC2)c1 + [H]", "bond_dissociation_enthalpy_kj_per_mol": 411}
{"bond": "C-C", "radicals_formed": "CSCN[C]=O + [c]1cccc(C2CC2)c1", "bond_dissociation_enthalpy_kj_per_mol": 426}
{"bond": "N-H", "radicals_formed": "CSC[N]C(=O)c1cccc(C2CC2)c1 + [H]", "bond_dissociation_enthalpy_kj_per_mol": 443}
{"bond": "C-H", "radicals_formed": "CSCNC(=O)c1cccc(C2[CH]C2)c1 + [H]", "bond_dissociation_enthalpy_kj_per_mol": 454}
{"bond": "C-H", "radicals_formed": "CSCNC(=O)c1[c]c(C2CC2)ccc1 + [H]", "bond_dissociation_enthalpy_kj_per_mol": 462}
{"bond": "C-H", "radicals_formed": "CSCNC(=O)c1[c]ccc(C2CC2)c1 + [H]", "bond_dissociation_enthalpy_kj_per_mol": 465}
{"bond": "C-H", "radicals_formed": "CSCNC(=O)c1c[c]cc(C2CC2)c1 + [H]", "bond_dissociation_enthalpy_kj_per_mol": 472}
{"bond": "C-H", "radicals_formed": "CSCNC(=O)c1cc[c]c(C2CC2)c1 + [H]", "bond_dissociation_enthalpy_kj_per_mol": 473}
{"bond": "C-C", "radicals_formed": "CSCNC(=O)c1c[c]ccc1 + [CH]1CC1", "bond_dissociation_enthalpy_kj_per_mol": 474}

CSCNC(=O)c1cccc(CN)c1

{"bond": "C-S", "radicals_formed": "C[S] + [CH2]NC(=O)c1cccc(CN)c1", "bond_dissociation_enthalpy_kj_per_mol": 280}
{"bond": "C-N", "radicals_formed": "[CH2]c1cccc(C(=O)NCSC)c1 + [NH2]", "bond_dissociation_enthalpy_kj_per_mol": 308}
{"bond": "C-S", "radicals_formed": "[CH3] + NCc1cccc(C(=O)NC[S])c1", "bond_dissociation_enthalpy_kj_per_mol": 314}
{"bond": "C-H", "radicals_formed": "CSCNC(=O)c1cccc([CH]N)c1 + [H]", "bond_dissociation_enthalpy_kj_per_mol": 337}
{"bond": "C-N", "radicals_formed": "[CH2]SC + [NH]C(=O)c1cccc(CN)c1", "bond_dissociation_enthalpy_kj_per_mol": 368}
{"bond": "C-H", "radicals_formed": "CS[CH]NC(=O)c1cccc(CN)c1 + [H]", "bond_dissociation_enthalpy_kj_per_mol": 382}
{"bond": "C-H", "radicals_formed": "[CH2]SCNC(=O)c1cccc(CN)c1 + [H]", "bond_dissociation_enthalpy_kj_per_mol": 396}
{"bond": "C-C", "radicals_formed": "CSCNC(=O)c1c[c]ccc1 + [CH2]N", "bond_dissociation_enthalpy_kj_per_mol": 401}
{"bond": "C-N", "radicals_formed": "CSC[NH] + NCc1cccc([C]=O)c1", "bond_dissociation_enthalpy_kj_per_mol": 404}
{"bond": "N-H", "radicals_formed": "CSCNC(=O)c1cccc(C[NH])c1 + [H]", "bond_dissociation_enthalpy_kj_per_mol": 418}
{"bond": "C-C", "radicals_formed": "CSCN[C]=O + NCc1c[c]ccc1", "bond_dissociation_enthalpy_kj_per_mol": 426}
{"bond": "N-H", "radicals_formed": "CSC[N]C(=O)c1cccc(CN)c1 + [H]", "bond_dissociation_enthalpy_kj_per_mol": 444}
{"bond": "C-H", "radicals_formed": "CSCNC(=O)c1[c]c(CN)ccc1 + [H]", "bond_dissociation_enthalpy_kj_per_mol": 465}
{"bond": "C-H", "radicals_formed": "CSCNC(=O)c1[c]ccc(CN)c1 + [H]", "bond_dissociation_enthalpy_kj_per_mol": 466}
{"bond": "C-H", "radicals_formed": "CSCNC(=O)c1cc[c]c(CN)c1 + [H]", "bond_dissociation_enthalpy_kj_per_mol": 472}
{"bond": "C-H", "radicals_formed": "CSCNC(=O)c1c[c]cc(CN)c1 + [H]", "bond_dissociation_enthalpy_kj_per_mol": 472}